Bond dissociation enthalpy by substituent (computed, gas phase, 298.15 K, ±0.6 kcal/mol)

substituent: molecule; product; bond dissociation enthalpy (kcal/mol)
acetoxy: COc1cccc(S(=O)(=O)NCOC(C)=O)c1; COc1[c]ccc(S(=O)(=O)NCOC(C)=O)c1 + [H]; 112.0
formyl: COc1cccc(S(=O)(=O)NCC=O)c1; COc1[c]ccc(S(=O)(=O)NCC=O)c1 + [H]; 113.1
aminomethyl: COc1cccc(S(=O)(=O)NCCN)c1; COc1[c]ccc(S(=O)(=O)NCCN)c1 + [H]; 113.3
hydroxymethyl: COc1cccc(S(=O)(=O)NCCO)c1; COc1[c]ccc(S(=O)(=O)NCCO)c1 + [H]; 113.4
cyano: COc1cccc(S(=O)(=O)NCC#N)c1; COc1[c]ccc(S(=O)(=O)NCC#N)c1 + [H]; 113.4
chloro: COc1cccc(S(=O)(=O)NCCl)c1; COc1[c]ccc(S(=O)(=O)NCCl)c1 + [H]; 113.4
tert-butyl: COc1cccc(S(=O)(=O)NCC(C)(C)C)c1; COc1[c]ccc(S(=O)(=O)NCC(C)(C)C)c1 + [H]; 113.5
trifluoromethyl: COc1cccc(S(=O)(=O)NCC(F)(F)F)c1; COc1[c]ccc(S(=O)(=O)NCC(F)(F)F)c1 + [H]; 113.5
isopropyl: COc1cccc(S(=O)(=O)NCC(C)C)c1; COc1[c]ccc(S(=O)(=O)NCC(C)C)c1 + [H]; 113.5
cyclopropyl: COc1cccc(S(=O)(=O)NCC2CC2)c1; COc1[c]ccc(S(=O)(=O)NCC2CC2)c1 + [H]; 113.5
ethyl: CCCNS(=O)(=O)c1cccc(OC)c1; CCCNS(=O)(=O)c1cc[c]c(OC)c1 + [H]; 113.5
H: CNS(=O)(=O)c1cccc(OC)c1; CNS(=O)(=O)c1cc[c]c(OC)c1 + [H]; 113.5
methyl: CCNS(=O)(=O)c1cccc(OC)c1; CCNS(=O)(=O)c1cc[c]c(OC)c1 + [H]; 113.5
methylthio: COc1cccc(S(=O)(=O)NCSC)c1; COc1[c]ccc(S(=O)(=O)NCSC)c1 + [H]; 113.5
amino: COc1cccc(S(=O)(=O)NCN)c1; COc1[c]ccc(S(=O)(=O)NCN)c1 + [H]; 113.6
carboxy: COc1cccc(S(=O)(=O)NCC(=O)O)c1; COc1[c]ccc(S(=O)(=O)NCC(=O)O)c1 + [H]; 113.6
mercapto: COc1cccc(S(=O)(=O)NCS)c1; COc1[c]ccc(S(=O)(=O)NCS)c1 + [H]; 113.6
hydroxy: COc1cccc(S(=O)(=O)NCO)c1; COc1[c]ccc(S(=O)(=O)NCO)c1 + [H]; 113.7
methylsulfonyl: COc1cccc(S(=O)(=O)NCS(C)(=O)=O)c1; COc1[c]ccc(S(=O)(=O)NCS(C)(=O)=O)c1 + [H]; 113.7
vinyl: C=CCNS(=O)(=O)c1cccc(OC)c1; C=CCNS(=O)(=O)c1cc[c]c(OC)c1 + [H]; 113.9
dimethylamino: COc1cccc(S(=O)(=O)NCN(C)C)c1; COc1[c]ccc(S(=O)(=O)NCN(C)C)c1 + [H]; 114.0
nitro: COc1cccc(S(=O)(=O)NC[N+](=O)[O-])c1; COc1[c]ccc(S(=O)(=O)NC[N+](=O)[O-])c1 + [H]; 114.1
ethynyl: C#CCNS(=O)(=O)c1cccc(OC)c1; C#CCNS(=O)(=O)c1cc[c]c(OC)c1 + [H]; 114.3
carbamoyl: COc1cccc(S(=O)(=O)NCC(N)=O)c1; COc1[c]ccc(S(=O)(=O)NCC(N)=O)c1 + [H]; 114.9
methoxycarbonyl: COC(=O)CNS(=O)(=O)c1cccc(OC)c1; COC(=O)CNS(=O)(=O)c1cc[c]c(OC)c1 + [H]; 115.0
acetyl: COc1cccc(S(=O)(=O)NCC(C)=O)c1; COc1[c]ccc(S(=O)(=O)NCC(C)=O)c1 + [H]; 115.0
fluoro: COc1cccc(S(=O)(=O)NCF)c1; COc1[c]ccc(S(=O)(=O)NCF)c1 + [H]; 115.1
bromo: COc1cccc(S(=O)(=O)NCBr)c1; COc1[c]ccc(S(=O)(=O)NCBr)c1 + [H]; 115.1
acetamido: COc1cccc(S(=O)(=O)NCNC(C)=O)c1; COc1[c]ccc(S(=O)(=O)NCNC(C)=O)c1 + [H]; 115.1
methoxy: COCNS(=O)(=O)c1cccc(OC)c1; COCNS(=O)(=O)c1cc[c]c(OC)c1 + [H]; 115.1